Calculated tautomeric equilibria (isolated molecules, 298.15 K, from a machine-learned potential, ±0.3 kcal/mol)

tautomer A	tautomer B	ΔH (A to B) (kcal/mol)	ΔG (A to B) (kcal/mol)
NC=CC(F)F	N=CCC(F)F	-0.4	-0.5